## Dissociation curves of C=NC(=O)CF and methyl formate, COC=O, C···O (computed, gas phase, molecules kept rigid in the shapes that they have in contact, zero with the same shapes far apart, ±0.4 kJ/mol)

distance (Å): energy (kJ/mol)
2.59: -20
2.79: -30
2.99: -32
3.19: -31
3.39: -28
3.69: -23
3.99: -18
4.49: -12
4.99: -8
5.99: -4
6.99: -3
8.99: -1